Reaction enthalpies from bond strengths (calculated, gas phase, 298.15 K, bond dissociation enthalpies in kJ/mol, from a machine-learned potential, ±2 kJ/mol)

CC(=CC(=O)O)P(C)C + S (hydrogen sulfide) -> CC(S)=CC(=O)O + CPC; broken C-P in CC(=CC(=O)O)P(C)C 336, S-H in S (hydrogen sulfide) 380; formed C-S in CC(S)=CC(=O)O 367, P-H in CPC 335; ΔH 716 - 702 = 14 kJ/mol

CC(=CC(C)(C)C)OC(F)(F)F + O (water) -> CC(=CO)OC(F)(F)F + CC(C)C (isobutane); broken C-C in CC(=CC(C)(C)C)OC(F)(F)F 410, O-H in O (water) 496; formed C-O in CC(=CO)OC(F)(F)F 462, C-H in CC(C)C (isobutane) 405; ΔH 906 - 867 = 39 kJ/mol

CC(=CC(C)C)c1ccc(C(F)(F)F)cc1 + CCl (chloromethane) -> CCC(C)C=C(C)c1ccc(C(F)(F)F)cc1 + Cl (hydrogen chloride); broken C-H in CC(=CC(C)C)c1ccc(C(F)(F)F)cc1 427, C-Cl in CCl (chloromethane) 350; formed C-C in CCC(C)C=C(C)c1ccc(C(F)(F)F)cc1 379, H-Cl in Cl (hydrogen chloride) 431; ΔH 777 - 810 = -33 kJ/mol